**Proton affinities of NC(=O)c1cc(N)[nH]n1 (computed, isolated molecules, 298.15 K, ±0.5 kcal/mol)**

ion formed,atom,proton affinity (kcal/mol)
NC(=[OH+])c1cc(N)[nH]n1,O,219.2
NC(=O)c1cc(N)[nH][nH+]1,N,219.0
NC(=O)c1cc([NH3+])[nH]n1,N,194.2